**Computed conformers (gas phase, atoms numbered as in the SMILES, hydrogens last, from a machine-learned potential, ±0.1 kcal/mol)**

**O=S(=O)(Nc1cnccn1)[C@H]1CC[C@H]2CCCC[C@H]2C1**

conformer	shape	energy above the lowest (kcal/mol)
1	O1-S2-N4-C5 59°; S2-N4-C5-C6 -44°; O1-S2-C11-C12 66°	0.00
2	O1-S2-N4-C5 -175°; S2-N4-C5-C6 42°; O1-S2-C11-C12 65°	0.41
3	O1-S2-N4-C5 170°; S2-N4-C5-C6 44°; O1-S2-C11-C12 -51°	0.88
4	O1-S2-N4-C5 179°; S2-N4-C5-C6 46°; O1-S2-C11-C12 -179°	1.20
5	O1-S2-N4-C5 33°; S2-N4-C5-C6 -143°; O1-S2-C11-C12 62°	1.58

**O=S(=O)(Nc1cnccn1)[C@H]1CC[C@H]2CCCC[C@@H]2C1**

conformer	shape	energy above the lowest (kcal/mol)
1	O1-S2-N4-C5 -173°; S2-N4-C5-C6 -48°; O1-S2-C11-C12 -68°	0.00
2	O1-S2-N4-C5 42°; S2-N4-C5-C6 -38°; O1-S2-C11-C12 179°	0.07
3	O1-S2-N4-C5 -51°; S2-N4-C5-C6 46°; O1-S2-C11-C12 50°	0.80
4	O1-S2-N4-C5 141°; S2-N4-C5-C6 22°; O1-S2-C11-C12 49°	1.29

**O=S(=O)(Nc1cnccn1)[C@H]1CC[C@@H]2CCCC[C@H]2C1**

conformer	shape	energy above the lowest (kcal/mol)
1	O1-S2-N4-C5 -172°; S2-N4-C5-C6 -40°; O1-S2-C11-C12 -71°; S2 on C11 equatorial; C15 on C14 equatorial; C18 on C19 equatorial; C13 on C14 equatorial; C20 on C19 equatorial	0.00
2	O1-S2-N4-C5 171°; S2-N4-C5-C6 42°; O1-S2-C11-C12 -53°; S2 on C11 equatorial; C15 on C14 equatorial; C18 on C19 equatorial; C13 on C14 equatorial; C20 on C19 equatorial	0.05
3	O1-S2-N4-C5 -180°; S2-N4-C5-C6 -49°; O1-S2-C11-C12 56°; S2 on C11 equatorial; C15 on C14 equatorial; C18 on C19 equatorial; C13 on C14 equatorial; C20 on C19 equatorial	0.39
4	O1-S2-N4-C5 -146°; S2-N4-C5-C6 -18°; O1-S2-C11-C12 64°; S2 on C11 equatorial; C15 on C14 equatorial; C18 on C19 equatorial; C13 on C14 equatorial; C20 on C19 equatorial	0.97

**C=CCCOC(=O)/C=C/c1ccc(F)cc1**

conformer	shape	energy above the lowest (kcal/mol)
1	C1-C2-C3-C4 114°; C2-C3-C4-O5 178°; C3-C4-O5-C6 -83°; C4-O5-C6-O7 -1°; O5-C6-C8-C9 -180°	0.00
2	C1-C2-C3-C4 -121°; C2-C3-C4-O5 58°; C3-C4-O5-C6 79°; C4-O5-C6-O7 2°; O5-C6-C8-C9 180°	0.08
3	C1-C2-C3-C4 -116°; C2-C3-C4-O5 63°; C3-C4-O5-C6 -98°; C4-O5-C6-O7 -5°; O5-C6-C8-C9 180°	0.12
4	C1-C2-C3-C4 -114°; C2-C3-C4-O5 -173°; C3-C4-O5-C6 -82°; C4-O5-C6-O7 -1°; O5-C6-C8-C9 -180°	0.12
5	C1-C2-C3-C4 -120°; C2-C3-C4-O5 -61°; C3-C4-O5-C6 -83°; C4-O5-C6-O7 -1°; O5-C6-C8-C9 -179°	0.24

**C=CCCOC(=O)/C=C\c1ccc(F)cc1**

conformer	shape	energy above the lowest (kcal/mol)
1	C1-C2-C3-C4 118°; C2-C3-C4-O5 60°; C3-C4-O5-C6 -180°; C4-O5-C6-O7 -6°; O5-C6-C8-C9 -47°	0.00
2	C1-C2-C3-C4 -115°; C2-C3-C4-O5 64°; C3-C4-O5-C6 -96°; C4-O5-C6-O7 -6°; O5-C6-C8-C9 -162°	0.32
3	C1-C2-C3-C4 -123°; C2-C3-C4-O5 56°; C3-C4-O5-C6 77°; C4-O5-C6-O7 2°; O5-C6-C8-C9 178°	0.45
4	C1-C2-C3-C4 -112°; C2-C3-C4-O5 -172°; C3-C4-O5-C6 -81°; C4-O5-C6-O7 -1°; O5-C6-C8-C9 -179°	0.48

**CC(=O)N/C=C/c1cccc(CC#N)c1**

conformer	shape	energy above the lowest (kcal/mol)
1	C1-C2-N4-C5 180°; C2-N4-C5-C6 179°; C5-C6-C7-C8 -8°; C10-C11-C12-C13 -176°	0.00
2	C1-C2-N4-C5 179°; C2-N4-C5-C6 179°; C5-C6-C7-C8 164°; C10-C11-C12-C13 -7°	0.34
3	C1-C2-N4-C5 0°; C2-N4-C5-C6 -176°; C5-C6-C7-C8 -159°; C10-C11-C12-C13 74°	2.47